**Conformers of CC(C)c1nncnc1C(=O)c1cc(C(F)F)ccc1C(=O)O, computed (gas phase, atoms numbered as in the SMILES, hydrogens last, machine-learned potential, ±0.4 kJ/mol)**

| conformer | shape | relative energy (kJ/mol) |
| --- | --- | --- |
| 1 | C1-C2-C4-N5 -46°; N8-C9-C10-O11 -140°; C9-C10-C12-C13 -122°; C13-C14-C15-F16 162°; C19-C20-C21-O22 -163° | 0.00 |
| 2 | C1-C2-C4-N5 103°; N8-C9-C10-O11 157°; C9-C10-C12-C13 122°; C13-C14-C15-F16 -154°; C19-C20-C21-O22 163° | 4.12 |
| 3 | C1-C2-C4-N5 -82°; N8-C9-C10-O11 145°; C9-C10-C12-C13 131°; C13-C14-C15-F16 94°; C19-C20-C21-O22 -26° | 10.47 |
| 4 | C1-C2-C4-N5 -99°; N8-C9-C10-O11 147°; C9-C10-C12-C13 126°; C13-C14-C15-F16 158°; C19-C20-C21-O22 161° | 11.60 |